# Calculated reaction energies (gas phase, 298.15 K, machine-learned potential, ±0.8 kcal/mol)

| reaction | ΔH (kcal/mol) | Gibbs energy of reaction (kcal/mol) | log10 K |
| --- | --- | --- | --- |
| OB(O)C(Cl)C(O)Oc1ccccc1 + Cl (hydrogen chloride) = OB(O)CC(O)Oc1ccccc1 + ClCl (chlorine) | 28.7 | 27.9 | -20.4 |
| OB(O)CC(O)(Cl)Oc1ccccc1 + Cl (hydrogen chloride) = OB(O)CC(O)Oc1ccccc1 + ClCl (chlorine) | 30.9 | 29.9 | -21.9 |
| CB(O)O + CC(O)Oc1ccccc1 = OB(O)CC(O)Oc1ccccc1 + C (methane) | -3.5 | -0.1 | 0.0 |
| CCB(O)O + OCOc1ccccc1 = OB(O)CC(O)Oc1ccccc1 + C (methane) | -11.7 | -8.5 | 6.2 |
| OB(O)C=COc1ccccc1 + O (water) = OB(O)CC(O)Oc1ccccc1 | -13.5 | -2.0 | 1.4 |
| OB(O)CC(O)Oc1ccc(Cl)cc1 + Cl (hydrogen chloride) = OB(O)CC(O)Oc1ccccc1 + ClCl (chlorine) | 28.8 | 28.2 | -20.7 |
| O=C(CB(O)O)Oc1ccccc1 + [H][H] (hydrogen) = OB(O)CC(O)Oc1ccccc1 | -3.5 | 5.5 | -4.0 |
| O=[N+]([O-])c1cccc(OC(O)CB(O)O)c1 + O (water) = OB(O)CC(O)Oc1ccccc1 + O[N+](=O)[O-] (nitric acid) | 30.5 | 28.9 | -21.1 |
| CSc1ccc(-c2ccc(Cl)cc2)s1 + Cl (hydrogen chloride) = CSc1ccc(-c2ccccc2)s1 + ClCl (chlorine) | 29.2 | 28.7 | -21.0 |
| CSc1cc([N+](=O)[O-])c(-c2ccccc2)s1 + O (water) = CSc1ccc(-c2ccccc2)s1 + O[N+](=O)[O-] (nitric acid) | 25.5 | 24.0 | -17.6 |
| CS(=O)c1ccc(-c2ccccc2)s1 + O (water) = CSc1ccc(-c2ccccc2)s1 + OO (hydrogen peroxide) | 48.9 | 47.3 | -34.7 |
| ClCSc1ccc(-c2ccccc2)s1 + Cl (hydrogen chloride) = CSc1ccc(-c2ccccc2)s1 + ClCl (chlorine) | 27.2 | 26.2 | -19.2 |
| CSc1sc(-c2ccccc2)cc1Cl + Cl (hydrogen chloride) = CSc1ccc(-c2ccccc2)s1 + ClCl (chlorine) | 28.2 | 27.5 | -20.1 |
| CSc1sc(-c2ccccc2)cc1[N+](=O)[O-] + O (water) = CSc1ccc(-c2ccccc2)s1 + O[N+](=O)[O-] (nitric acid) | 27.0 | 25.0 | -18.3 |
| O=C(CCCl)OCOC(F)(F)F = C=CC(=O)OCOC(F)(F)F + Cl (hydrogen chloride) | 13.8 | 3.4 | -2.5 |
| O=C(OCOC(F)(F)F)C1CC=CCC1 = C=CC(=O)OCOC(F)(F)F + C=CC=C (1,3-butadiene) | 38.5 | 23.6 | -17.3 |
| O=C(CCBr)OCOC(F)(F)F = C=CC(=O)OCOC(F)(F)F + Br (hydrogen bromide) | 15.9 | 5.3 | -3.9 |
| CC(Cl)C(=O)OCOC(F)(F)F = C=CC(=O)OCOC(F)(F)F + Cl (hydrogen chloride) | 12.5 | 1.7 | -1.2 |
| C=C (ethylene) + CC(=O)OCOC(F)(F)F = C=CC(=O)OCOC(F)(F)F + C (methane) | -4.4 | -2.7 | 2.0 |
| CC(Br)C(=O)OCOC(F)(F)F = C=CC(=O)OCOC(F)(F)F + Br (hydrogen bromide) | 14.9 | 3.7 | -2.7 |
| C=CC(=O)OC(Cl)OC(F)(F)F + Cl (hydrogen chloride) = C=CC(=O)OCOC(F)(F)F + ClCl (chlorine) | 26.2 | 25.6 | -18.8 |
| C=CC(=O)O (acrylic acid) + OCOC(F)(F)F = C=CC(=O)OCOC(F)(F)F + O (water) | 0.1 | 1.6 | -1.2 |
| CC(=O)O (acetic acid) + CS(=O)(=O)c1cccc(N)n1 = CC(=O)Nc1cccc(S(C)(=O)=O)n1 + O (water) | -0.7 | 0.7 | -0.5 |
| CC(=O)Nc1ccc(Cl)c(S(C)(=O)=O)n1 + Cl (hydrogen chloride) = CC(=O)Nc1cccc(S(C)(=O)=O)n1 + ClCl (chlorine) | 23.2 | 22.5 | -16.5 |
| CC(=O)Nc1nc(S(C)(=O)=O)ccc1Cl + Cl (hydrogen chloride) = CC(=O)Nc1cccc(S(C)(=O)=O)n1 + ClCl (chlorine) | 24.7 | 23.5 | -17.2 |
| CC (ethane) + CS(=O)(=O)c1cccc(NC=O)n1 = CC(=O)Nc1cccc(S(C)(=O)=O)n1 + C (methane) | -9.3 | -9.1 | 6.7 |
| CS(=O)(=O)c1cccc(NC(=O)CCl)n1 + Cl (hydrogen chloride) = CC(=O)Nc1cccc(S(C)(=O)=O)n1 + ClCl (chlorine) | 25.9 | 24.7 | -18.1 |
| CC(=O)Nc1cc([N+](=O)[O-])cc(S(C)(=O)=O)n1 + O (water) = CC(=O)Nc1cccc(S(C)(=O)=O)n1 + O[N+](=O)[O-] (nitric acid) | 25.4 | 24.0 | -17.6 |
| CC(=O)Nc1ccc([N+](=O)[O-])c(S(C)(=O)=O)n1 + O (water) = CC(=O)Nc1cccc(S(C)(=O)=O)n1 + O[N+](=O)[O-] (nitric acid) | 19.5 | 17.9 | -13.1 |
| CC(=O)Nc1cccc(S(=O)(=O)CCl)n1 + Cl (hydrogen chloride) = CC(=O)Nc1cccc(S(C)(=O)=O)n1 + ClCl (chlorine) | 23.3 | 22.5 | -16.5 |
| [N-]=[N+]=CC1CC(N)(Cl)CO1 + Cl (hydrogen chloride) = [N-]=[N+]=CC1CC(N)CO1 + ClCl (chlorine) | 35.1 | 34.1 | -25.0 |
| [N-]=[N+]=CC1(Cl)CC(N)CO1 + Cl (hydrogen chloride) = [N-]=[N+]=CC1CC(N)CO1 + ClCl (chlorine) | 33.7 | 32.4 | -23.7 |
| C=[N+]=[N-] (diazomethane) + CC1CC(N)CO1 = [N-]=[N+]=CC1CC(N)CO1 + C (methane) | -2.6 | -1.8 | 1.3 |
| NC1COC(CO)C1 + N#N (nitrogen) = [N-]=[N+]=CC1CC(N)CO1 + O (water) | 60.2 | 57.9 | -42.4 |
| Cc1ccc(S(C)(=O)=O)[nH]1 + Cc1ccccc1 (toluene) = CS(=O)(=O)c1ccc(Cc2ccccc2)[nH]1 + C (methane) | -3.0 | 0.8 | -0.6 |
| CS(=O)(=O)c1ccc(Cc2ccc([N+](=O)[O-])cc2)[nH]1 + O (water) = CS(=O)(=O)c1ccc(Cc2ccccc2)[nH]1 + O[N+](=O)[O-] (nitric acid) | 29.8 | 28.1 | -20.6 |
| CS(=O)(=O)c1ccc(C(Cl)c2ccccc2)[nH]1 + Cl (hydrogen chloride) = CS(=O)(=O)c1ccc(Cc2ccccc2)[nH]1 + ClCl (chlorine) | 27.3 | 26.6 | -19.5 |
| CS(=O)(=O)c1ccc(Cc2ccc(Cl)cc2)[nH]1 + Cl (hydrogen chloride) = CS(=O)(=O)c1ccc(Cc2ccccc2)[nH]1 + ClCl (chlorine) | 29.0 | 28.3 | -20.7 |
| O=S(=O)(CCl)c1ccc(Cc2ccccc2)[nH]1 + Cl (hydrogen chloride) = CS(=O)(=O)c1ccc(Cc2ccccc2)[nH]1 + ClCl (chlorine) | 24.1 | 23.2 | -17.0 |
| CS(=O)(=O)c1cc([N+](=O)[O-])c(Cc2ccccc2)[nH]1 + O (water) = CS(=O)(=O)c1ccc(Cc2ccccc2)[nH]1 + O[N+](=O)[O-] (nitric acid) | 30.3 | 28.7 | -21.0 |
| CS(=O)(=O)c1ccc(Cc2cccc(Cl)c2)[nH]1 + Cl (hydrogen chloride) = CS(=O)(=O)c1ccc(Cc2ccccc2)[nH]1 + ClCl (chlorine) | 29.1 | 28.2 | -20.7 |
| CC1CCCC(C(N)=O)O1 + NC=O (formamide) = NC(=O)C1CCCC(C(N)=O)O1 + C (methane) | -6.4 | -4.2 | 3.1 |
| NC(=O)C1CC(Cl)CC(C(N)=O)O1 + Cl (hydrogen chloride) = NC(=O)C1CCCC(C(N)=O)O1 + ClCl (chlorine) | 30.3 | 29.7 | -21.8 |
| N (ammonia) + NC(=O)C1CCCC(C(=O)O)O1 = NC(=O)C1CCCC(C(N)=O)O1 + O (water) | -3.5 | -3.7 | 2.7 |
| NC(=O)C1CCC(Cl)C(C(N)=O)O1 + Cl (hydrogen chloride) = NC(=O)C1CCCC(C(N)=O)O1 + ClCl (chlorine) | 29.9 | 29.1 | -21.4 |
| COC1CCCC(N)(Cl)N1 + Cl (hydrogen chloride) = COC1CCCC(N)N1 + ClCl (chlorine) | 35.3 | 34.6 | -25.4 |
| COC1CCC(Cl)C(N)N1 + Cl (hydrogen chloride) = COC1CCCC(N)N1 + ClCl (chlorine) | 31.5 | 30.4 | -22.3 |
| Clc1ccc(C2(Br)CCC2)cc1 = Clc1ccc(C2=CCC2)cc1 + Br (hydrogen bromide) | 16.8 | 5.3 | -3.9 |
| O=[N+]([O-])c1cc(C2=CCC2)ccc1Cl + O (water) = Clc1ccc(C2=CCC2)cc1 + O[N+](=O)[O-] (nitric acid) | 23.5 | 22.1 | -16.2 |
| Clc1ccc(C2(Br)CCC2Br)cc1 = Clc1ccc(C2=CCC2)cc1 + BrBr (bromine) | 28.5 | 16.4 | -12.0 |
| Clc1ccc(C2=CCC2)c(Cl)c1 + Cl (hydrogen chloride) = Clc1ccc(C2=CCC2)cc1 + ClCl (chlorine) | 28.2 | 27.4 | -20.1 |
| Clc1ccc(C2=CC(Cl)C2)cc1 + Cl (hydrogen chloride) = Clc1ccc(C2=CCC2)cc1 + ClCl (chlorine) | 30.8 | 30.1 | -22.1 |
| OC1CCC1c1ccc(Cl)cc1 = Clc1ccc(C2=CCC2)cc1 + O (water) | 10.7 | -1.0 | 0.7 |
| OC1(c2ccc(Cl)cc2)CCC1 = Clc1ccc(C2=CCC2)cc1 + O (water) | 10.7 | -1.4 | 1.1 |
| Clc1ccc(C2=CCC2Cl)cc1 + Cl (hydrogen chloride) = Clc1ccc(C2=CCC2)cc1 + ClCl (chlorine) | 30.8 | 30.1 | -22.1 |
| CCC(=O)C(=O)OCCO + [H][H] (hydrogen) = CCC(O)C(=O)OCCO | -20.8 | -11.0 | 8.1 |
| CCC(O)C(=O)OCC=O + [H][H] (hydrogen) = CCC(O)C(=O)OCCO | -19.9 | -11.2 | 8.2 |
| O=C(OCCO)C(O)CCCl + Cl (hydrogen chloride) = CCC(O)C(=O)OCCO + ClCl (chlorine) | 27.0 | 27.0 | -19.8 |
| CCC(O)C(=O)OCC(O)Cl + Cl (hydrogen chloride) = CCC(O)C(=O)OCCO + ClCl (chlorine) | 32.3 | 31.3 | -22.9 |
| CCC(O)C(=O)O + OCCO (ethylene glycol) = CCC(O)C(=O)OCCO + O (water) | -3.9 | -2.0 | 1.5 |
| CC (ethane) + CC(O)C(=O)OCCO = CCC(O)C(=O)OCCO + C (methane) | -3.1 | -1.5 | 1.1 |
| C=COC(=O)C(O)CC + O (water) = CCC(O)C(=O)OCCO | -9.2 | 2.6 | -1.9 |
| CC(=O)OCCO + CCCO (1-propanol) = CCC(O)C(=O)OCCO + C (methane) | -6.2 | -2.8 | 2.1 |
| CSc1ccc2c(C(N)=O)c[nH]c2c1[N+](=O)[O-] + O (water) = CSc1ccc2c(C(N)=O)c[nH]c2c1 + O[N+](=O)[O-] (nitric acid) | 27.7 | 25.7 | -18.9 |
| CS(=O)c1ccc2c(C(N)=O)c[nH]c2c1 + O (water) = CSc1ccc2c(C(N)=O)c[nH]c2c1 + OO (hydrogen peroxide) | 52.5 | 50.8 | -37.3 |
| CSc1cc2[nH]cc(C(N)=O)c2cc1Cl + Cl (hydrogen chloride) = CSc1ccc2c(C(N)=O)c[nH]c2c1 + ClCl (chlorine) | 28.1 | 27.3 | -20.0 |
| CSc1ccc2c(C)c[nH]c2c1 + NC=O (formamide) = CSc1ccc2c(C(N)=O)c[nH]c2c1 + C (methane) | -9.6 | -6.6 | 4.8 |
| CSc1cc([N+](=O)[O-])c2c(C(N)=O)c[nH]c2c1 + O (water) = CSc1ccc2c(C(N)=O)c[nH]c2c1 + O[N+](=O)[O-] (nitric acid) | 25.1 | 22.8 | -16.7 |
| CSc1ccc2c(C(N)=O)c[nH]c2c1Cl + Cl (hydrogen chloride) = CSc1ccc2c(C(N)=O)c[nH]c2c1 + ClCl (chlorine) | 29.4 | 28.7 | -21.0 |
| CSc1ccc2c(C(=O)O)c[nH]c2c1 + N (ammonia) = CSc1ccc2c(C(N)=O)c[nH]c2c1 + O (water) | 1.1 | 1.0 | -0.8 |
| NC(=O)c1c[nH]c2cc(SCCl)ccc12 + Cl (hydrogen chloride) = CSc1ccc2c(C(N)=O)c[nH]c2c1 + ClCl (chlorine) | 27.7 | 26.6 | -19.5 |